Calculated reaction enthalpies from bond strengths (gas phase, 298.15 K, bond dissociation enthalpies in kJ/mol, ±2 kJ/mol)

CC(=O)N1CCC([N+](=O)[O-])CC1 + CCl (chloromethane) -> CC(C)=O (acetone) + O=[N+]([O-])C1CCN(Cl)CC1; broken C-N in CC(=O)N1CCC([N+](=O)[O-])CC1 382.6, C-Cl in CCl (chloromethane) 349.7; formed C-C in CC(C)=O (acetone) 352.2, N-Cl in O=[N+]([O-])C1CCN(Cl)CC1 247.7; ΔH 732.3 - 599.9 = 132.4 kJ/mol

CNC(=O)COc1ccccc1 + N (ammonia) -> CNN + O=CCOc1ccccc1; broken N-C in CNC(=O)COc1ccccc1 417.7, N-H in N (ammonia) 448.6; formed N-N in CNN 268.9, C-H in O=CCOc1ccccc1 375.1; ΔH 866.3 - 644.0 = 222.3 kJ/mol

N#CC1CCN(Cc2ccccc2)CC1 + ClCl (chlorine) -> N#CC1CCN(C(Cl)c2ccccc2)CC1 + Cl (hydrogen chloride); broken C-H in N#CC1CCN(Cc2ccccc2)CC1 355.8, Cl-Cl in ClCl (chlorine) 242.0; formed C-Cl in N#CC1CCN(C(Cl)c2ccccc2)CC1 306.3, H-Cl in Cl (hydrogen chloride) 431.1; ΔH 597.8 - 737.4 = -139.6 kJ/mol